Conformers (computed, gas phase, atoms numbered as in the SMILES, hydrogens last, machine-learned potential, ±0.1 kcal/mol):

**N#C[C@@]1(CNCCCc2ccc3nsnc3c2)COC[C@]1(O)C#N**

| conformer | shape | energy above the lowest (kcal/mol) |
| --- | --- | --- |
| 1 | C2-C3-C4-N5 -65°; C3-C4-N5-C6 -165°; C4-N5-C6-C7 172°; N5-C6-C7-C8 72°; C6-C7-C8-C9 -64°; hydrogen bond O22-H···N5 2.08 Å | 0.00 |
| 2 | C2-C3-C4-N5 -61°; C3-C4-N5-C6 -162°; C4-N5-C6-C7 82°; N5-C6-C7-C8 -179°; C6-C7-C8-C9 -61°; hydrogen bond O22-H···N5 2.09 Å | 2.94 |
| 3 | C2-C3-C4-N5 -70°; C3-C4-N5-C6 100°; C4-N5-C6-C7 68°; N5-C6-C7-C8 -156°; C6-C7-C8-C9 60°; hydrogen bond O22-H···N5 2.08 Å | 4.10 |
| 4 | C2-C3-C4-N5 -69°; C3-C4-N5-C6 107°; C4-N5-C6-C7 66°; N5-C6-C7-C8 62°; C6-C7-C8-C9 178°; hydrogen bond O22-H···N5 2.08 Å | 5.01 |
| 5 | C2-C3-C4-N5 61°; C3-C4-N5-C6 -177°; C4-N5-C6-C7 177°; N5-C6-C7-C8 -57°; C6-C7-C8-C9 -52° | 7.21 |

**N#C[C@@]1(OC(=O)[C@H]2CCCNC2)CCC[C@@H]1O**

| conformer | shape | energy above the lowest (kcal/mol) |
| --- | --- | --- |
| 1 | C2-C3-O4-C5 63°; C3-O4-C5-O6 1°; O4-C5-C7-C8 66°; C15-C16-O17-H35 -168°; C5 on C7 equatorial | 0.00 |
| 2 | C2-C3-O4-C5 65°; C3-O4-C5-O6 -3°; O4-C5-C7-C8 156°; C15-C16-O17-H35 -169°; C5 on C7 equatorial | 0.20 |
| 3 | C2-C3-O4-C5 -64°; C3-O4-C5-O6 -2°; O4-C5-C7-C8 68°; C15-C16-O17-H35 172°; C5 on C7 axial | 0.88 |
| 4 | C2-C3-O4-C5 -65°; C3-O4-C5-O6 2°; O4-C5-C7-C8 171°; C15-C16-O17-H35 78°; C5 on C7 equatorial | 1.98 |
| 5 | C2-C3-O4-C5 -179°; C3-O4-C5-O6 7°; O4-C5-C7-C8 69°; C15-C16-O17-H35 -49°; C5 on C7 axial; hydrogen bond O17-H···O6 2.05 Å | 2.61 |

**N#CC1(OC(F)(F)F)CCC1**

| conformer | shape | energy above the lowest (kcal/mol) |
| --- | --- | --- |
| 1 | C2-C3-O4-C5 57°; C3-O4-C5-F6 -78° | 0.00 |
| 2 | C2-C3-O4-C5 -80°; C3-O4-C5-F6 45° | 0.03 |
| 3 | C2-C3-O4-C5 81°; C3-O4-C5-F6 -156° | 1.06 |
| 4 | C2-C3-O4-C5 180°; C3-O4-C5-F6 61° | 4.32 |

**N#C[C@@]1(OC(F)(F)F)CCCCC[C@@H]1CNc1ccsc1**

| conformer | shape | energy above the lowest (kcal/mol) |
| --- | --- | --- |
| 1 | C2-C3-O4-C5 37°; C3-O4-C5-F6 165°; C13-C14-C15-N16 68°; C14-C15-N16-C17 54°; C15-N16-C17-C18 40° | 0.00 |
| 2 | C2-C3-O4-C5 28°; C3-O4-C5-F6 46°; C13-C14-C15-N16 166°; C14-C15-N16-C17 -61°; C15-N16-C17-C18 -38° | 0.83 |
| 3 | C2-C3-O4-C5 39°; C3-O4-C5-F6 162°; C13-C14-C15-N16 70°; C14-C15-N16-C17 66°; C15-N16-C17-C18 -163° | 0.91 |
| 4 | C2-C3-O4-C5 34°; C3-O4-C5-F6 165°; C13-C14-C15-N16 -46°; C14-C15-N16-C17 173°; C15-N16-C17-C18 170°; hydrogen bond N16-H···O4 2.18 Å | 0.95 |
| 5 | C2-C3-O4-C5 73°; C3-O4-C5-F6 -44°; C13-C14-C15-N16 71°; C14-C15-N16-C17 58°; C15-N16-C17-C18 39° | 1.05 |